## Reaction thermochemistry (calculated, isolated molecules, 298.15 K, machine-learned potential, ±0.04 eV)

{"reaction": "CS(=O)(=O)c1cncc(-c2ccccc2)c1 + ClCl ⇌ O=S(=O)(CCl)c1cncc(-c2ccccc2)c1 + Cl", "delta_h_ev": -1.005, "gibbs_energy_of_reaction_ev": -0.970}
{"reaction": "CS(=O)(=O)c1cncc(-c2ccccc2)c1 + ClCl ⇌ CS(=O)(=O)c1cc(-c2ccccc2)cnc1Cl + Cl", "delta_h_ev": -1.199, "gibbs_energy_of_reaction_ev": -1.162}
{"reaction": "CS(=O)(=O)c1cncc(-c2ccccc2)c1 + ClCl ⇌ CS(=O)(=O)c1cncc(-c2cccc(Cl)c2)c1 + Cl", "delta_h_ev": -1.256, "gibbs_energy_of_reaction_ev": -1.224}
{"reaction": "CS(=O)(=O)c1cncc(-c2ccccc2)c1 + O[N+](=O)[O-] ⇌ CS(=O)(=O)c1cnc([N+](=O)[O-])c(-c2ccccc2)c1 + O", "delta_h_ev": -1.048, "gibbs_energy_of_reaction_ev": -0.996}